Reaction enthalpies from bond strengths, calculated (isolated molecules, 298.15 K, bond dissociation enthalpies in kJ/mol, ±2 kJ/mol)

CSC(C)CC(C)(C)C + water, O -> methanol, CO + CC(S)CC(C)(C)C: ΔH 55 kJ/mol
  broken: C-S in CSC(C)CC(C)(C)C 305, O-H in water, O 496
  formed: C-O in methanol, CO 384, S-H in CC(S)CC(C)(C)C 362

CC(=O)CC(c1ccccc1)C1CCC1 + hydrogen, [H][H] -> acetaldehyde, CC=O + CC(c1ccccc1)C1CCC1: ΔH -11 kJ/mol
  broken: C-C in CC(=O)CC(c1ccccc1)C1CCC1 352, H-H in hydrogen, [H][H] 435
  formed: C-H in acetaldehyde, CC=O 373, C-H in CC(c1ccccc1)C1CCC1 425

N#Cc1ncccc1Cl + chlorine, ClCl -> hydrogen chloride, Cl + N#Cc1nccc(Cl)c1Cl: ΔH -110 kJ/mol
  broken: H-C in N#Cc1ncccc1Cl 480, Cl-Cl in chlorine, ClCl 242
  formed: H-Cl in hydrogen chloride, Cl 431, C-Cl in N#Cc1nccc(Cl)c1Cl 401

O=Cc1cc2c(c(NCc3ccccc3)c1)CCC2 + hydrogen, [H][H] -> benzene, c1ccccc1 + CNc1cc(C=O)cc2c1CCC2: ΔH -26 kJ/mol
  broken: C-C in O=Cc1cc2c(c(NCc3ccccc3)c1)CCC2 395, H-H in hydrogen, [H][H] 435
  formed: C-H in benzene, c1ccccc1 471, C-H in CNc1cc(C=O)cc2c1CCC2 385

CCC(N)C(=O)OCC=O + water, O -> O=CCOO + CCC(N)C=O: ΔH 352 kJ/mol
  broken: O-C in CCC(N)C(=O)OCC=O 418, O-H in water, O 496
  formed: O-O in O=CCOO 190, C-H in CCC(N)C=O 372